**Calculated bonds broken and formed (gas phase, 298.15 K, bond dissociation enthalpies in kJ/mol, from a machine-learned potential, ±3 kJ/mol)**

O=C(O)CCc1cccc(C(F)(F)F)c1 + ammonia, N -> NCc1cccc(C(F)(F)F)c1 + acetic acid, CC(=O)O: ΔH 40.6 kJ/mol
  broken: C-C in O=C(O)CCc1cccc(C(F)(F)F)c1 312.1, N-H in ammonia, N 448.6
  formed: C-N in NCc1cccc(C(F)(F)F)c1 307.5, C-H in acetic acid, CC(=O)O 412.6

CSCC(=O)Cc1ccccc1 + hydrogen peroxide, OO -> CSCC(=O)CO + phenol, Oc1ccccc1: ΔH -225.2 kJ/mol
  broken: C-C in CSCC(=O)Cc1ccccc1 405.8, O-O in hydrogen peroxide, OO 209.5
  formed: C-O in CSCC(=O)CO 374.6, C-O in phenol, Oc1ccccc1 465.9